# Vibrations (calculated, gas phase, harmonic)

## C=CC/N=C(\COC(F)(F)F)OC, C7H10F3NO2

Frequencies (harmonic, cm-1): 22, 32, 53, 79, 100, 142, 153, 186, 202, 220, 270, 312, 397, 421, 435, 440, 480, 573, 613, 626, 663, 684, 740, 859, 920, 936, 946, 978, 992, 1027, 1071, 1098, 1110, 1173, 1186, 1189, 1228, 1247, 1270, 1278, 1314, 1318, 1349, 1353, 1440, 1462, 1484, 1490, 1508, 1516, 1530, 1690, 1736, 3046, 3059, 3082, 3089, 3139, 3139, 3151, 3164, 3175, 3235
Zero-point energy: 4.762 eV
Entropy at 298.15 K (vibrations below 60 cm^-1 counted as 60): 489.3 J/(mol K)
Rotational constants (GHz): 0.951, 0.534, 0.389

## C=CC/N=C(\COC)OC, C7H13NO2

Frequencies (harmonic, cm-1): 54, 70, 83, 107, 146, 166, 196, 220, 243, 263, 344, 398, 425, 442, 458, 576, 636, 736, 862, 937, 943, 957, 982, 987, 1021, 1080, 1102, 1161, 1174, 1186, 1187, 1221, 1230, 1273, 1285, 1316, 1334, 1364, 1410, 1460, 1477, 1480, 1490, 1498, 1500, 1503, 1509, 1512, 1694, 1736, 3005, 3031, 3037, 3055, 3069, 3080, 3109, 3133, 3142, 3146, 3164, 3168, 3235
Zero-point energy: 5.381 eV
Entropy at 298.15 K (vibrations below 60 cm^-1 counted as 60): 445.3 J/(mol K)
Rotational constants (GHz): 1.682, 1.018, 0.761

## C=CC/N=C(\COc1ccccc1)OC, C12H15NO2

Frequencies (harmonic, cm-1): 35, 44, 66, 73, 100, 127, 160, 192, 205, 245, 266, 293, 328, 344, 420, 432, 485, 518, 553, 560, 571, 605, 626, 704, 730, 765, 799, 838, 850, 905, 926, 936, 980, 989, 997, 1009, 1015, 1032, 1044, 1048, 1069, 1104, 1112, 1149, 1170, 1186, 1200, 1229, 1253, 1260, 1284, 1317, 1322, 1353, 1364, 1385, 1411, 1447, 1478, 1490, 1492, 1500, 1506, 1508, 1535, 1639, 1652, 1696, 1744, 3012, 3051, 3057, 3063, 3119, 3136, 3148, 3160, 3169, 3183, 3190, 3204, 3211, 3218, 3245
Zero-point energy: 6.809 eV
Entropy at 298.15 K (vibrations below 60 cm^-1 counted as 60): 503.7 J/(mol K)
Rotational constants (GHz): 0.863, 0.475, 0.398

## CC#CC/C(=N\CBr)OC, C7H10BrNO

Frequencies (harmonic, cm-1): 2, 25, 60, 71, 99, 172, 192, 201, 234, 272, 308, 351, 367, 422, 476, 595, 631, 692, 798, 849, 927, 960, 1053, 1058, 1062, 1131, 1171, 1185, 1212, 1222, 1237, 1277, 1323, 1383, 1421, 1478, 1485, 1492, 1492, 1493, 1507, 1523, 1706, 2323, 3050, 3059, 3063, 3087, 3119, 3125, 3126, 3146, 3177, 3179
Zero-point energy: 4.344 eV
Entropy at 298.15 K (vibrations below 60 cm^-1 counted as 60): 470.5 J/(mol K)
Rotational constants (GHz): 0.951, 0.547, 0.384